**Conformers (calculated, isolated molecules, atoms numbered as in the SMILES, hydrogens last, from a machine-learned potential, ±0.4 kJ/mol)**

O=C(O)C[C@H]1C=C[C@@H](B(O)O)C=C1:

conformer: shape | energy above the lowest (kJ/mol)
1: O1-C2-O3-H14 -2°; O1-C2-C4-C5 70°; C2-C4-C5-C6 -69°; C7-C8-B9-O10 41°; C8-B9-O10-H21 1°; hydrogen bond O10-H···O1 1.91 Å | 0.0
2: O1-C2-O3-H14 0°; O1-C2-C4-C5 13°; C2-C4-C5-C6 67°; C7-C8-B9-O10 99°; C8-B9-O10-H21 4° | 19.3
3: O1-C2-O3-H14 -1°; O1-C2-C4-C5 104°; C2-C4-C5-C6 -48°; C7-C8-B9-O10 92°; C8-B9-O10-H21 -1° | 19.5
4: O1-C2-O3-H14 0°; O1-C2-C4-C5 122°; C2-C4-C5-C6 175°; C7-C8-B9-O10 24°; C8-B9-O10-H21 -3° | 24.6
5: O1-C2-O3-H14 -7°; O1-C2-C4-C5 79°; C2-C4-C5-C6 -70°; C7-C8-B9-O10 133°; C8-B9-O10-H21 178° | 30.1

O=C(O)C[C@H]1C=C[C@H](B(O)O)C=C1:

1: O1-C2-O3-H14 1°; O1-C2-C4-C5 11°; C2-C4-C5-C6 68°; C7-C8-B9-O10 157°; C8-B9-O10-H21 176° | 0.0
2: O1-C2-O3-H14 -1°; O1-C2-C4-C5 -11°; C2-C4-C5-C6 169°; C7-C8-B9-O10 84°; C8-B9-O10-H21 4° | 11.0
3: O1-C2-O3-H14 0°; O1-C2-C4-C5 119°; C2-C4-C5-C6 177°; C7-C8-B9-O10 157°; C8-B9-O10-H21 -3° | 15.3
4: O1-C2-O3-H14 -2°; O1-C2-C4-C5 87°; C2-C4-C5-C6 -60°; C7-C8-B9-O10 158°; C8-B9-O10-H21 -3° | 17.8

COC(=O)/C=C\C=C\C(F)(F)F:

1: C1-O2-C3-O4 0°; O2-C3-C5-C6 180°; C5-C6-C7-C8 -180°; C7-C8-C9-F10 -120° | 0.0
2: C1-O2-C3-O4 0°; O2-C3-C5-C6 -1°; C5-C6-C7-C8 -179°; C7-C8-C9-F10 1° | 6.0
3: C1-O2-C3-O4 1°; O2-C3-C5-C6 164°; C5-C6-C7-C8 23°; C7-C8-C9-F10 122° | 20.4
4: C1-O2-C3-O4 4°; O2-C3-C5-C6 52°; C5-C6-C7-C8 44°; C7-C8-C9-F10 117° | 25.7

N[C@@]1(/C=C\C=O)[C@H](F)C[C@H]2CNCC[C@]21N:

1: H17-N1-C2-C3 52°; N1-C2-C3-C4 39°; C3-C4-C5-O6 -175°; C14-C15-N16-H33 -179°; C9 on C10 axial; N16 on C15 axial; C2 on C15 equatorial | 0.0
2: H17-N1-C2-C3 180°; N1-C2-C3-C4 63°; C3-C4-C5-O6 -13°; C14-C15-N16-H33 -179°; hydrogen bond N1-H···O6 2.07 Å | 3.6
3: H17-N1-C2-C3 -169°; N1-C2-C3-C4 -36°; C3-C4-C5-O6 -175°; C14-C15-N16-H33 59° | 4.8
4: H17-N1-C2-C3 61°; N1-C2-C3-C4 85°; C3-C4-C5-O6 -180°; C14-C15-N16-H33 -63° | 5.4
5: H17-N1-C2-C3 -59°; N1-C2-C3-C4 -37°; C3-C4-C5-O6 -179°; C14-C15-N16-H33 63° | 7.0

OCC[C@@H]1OCC[C@@H]1C#Cc1ccncn1:

1: H17-O1-C2-C3 -79°; O1-C2-C3-C4 160°; C2-C3-C4-O5 51°; hydrogen bond O1-H···N16 2.08 Å | 0.0
2: H17-O1-C2-C3 -48°; O1-C2-C3-C4 74°; C2-C3-C4-O5 -57°; hydrogen bond O1-H···O5 1.99 Å | 0.4
3: H17-O1-C2-C3 -51°; O1-C2-C3-C4 69°; C2-C3-C4-O5 -58°; hydrogen bond O1-H···O5 2.00 Å | 1.6
4: H17-O1-C2-C3 66°; O1-C2-C3-C4 66°; C2-C3-C4-O5 48°; hydrogen bond O1-H···N16 2.18 Å | 2.4

C=C(C)CC(=O)Oc1ccccc1:

1: C1-C2-C4-C5 -113°; C2-C4-C5-O6 1°; C4-C5-O7-C8 -178°; C5-O7-C8-C9 62° | 0.0
2: C1-C2-C4-C5 114°; C2-C4-C5-O6 -5°; C4-C5-O7-C8 178°; C5-O7-C8-C9 -121° | 0.2
3: C1-C2-C4-C5 111°; C2-C4-C5-O6 79°; C4-C5-O7-C8 176°; C5-O7-C8-C9 113° | 0.2
4: C1-C2-C4-C5 111°; C2-C4-C5-O6 -90°; C4-C5-O7-C8 -176°; C5-O7-C8-C9 63° | 2.1